## Acidities, calculated (gas phase, 298.15 K, ±2 kJ/mol)

### CC1CC(=O)N(C2CC2)C1

| ion formed | atom | deprotonation enthalpy (kJ/mol) |
| --- | --- | --- |
| CC1[CH-]C(=O)N(C2CC2)C1 | C | 1561.0 |

### C#Cc1ccc2cccc(CC)c2c1

| ion formed | atom | deprotonation enthalpy (kJ/mol) |
| --- | --- | --- |
| [C-]#Cc1ccc2cccc(CC)c2c1 | C | 1542.2 |